Calculated bond lengths and angles (isolated molecules, atoms numbered as in the SMILES, hydrogens last)

c1cc2c(c(O[C@H]3C[C@@H]4SCC[C@H]34)c1)NCC2:

bond: length (Å)
C1:C2: 1.391
C2:C3: 1.387
C3:C4: 1.388
C4:C5: 1.392
C5-O6: 1.368
O6-C7: 1.411
C7-C8: 1.543
C8-C9: 1.546
C9-S10: 1.812
S10-C11: 1.818
C11-C12: 1.526
C12-C13: 1.516
C5:C14: 1.392
C4-N15: 1.398
N15-C16: 1.472
C16-C17: 1.537
C14:C1: 1.398
C17-C3: 1.509
C13-C7: 1.537
C13-C9: 1.556

angle: value (degrees)
C2-C1-C14: 121.0
C1-C2-C3: 118.4
C2-C3-C4: 120.7
C2-C3-C17: 131.8
C4-C3-C17: 107.4
C3-C4-C5: 121.1
C3-C4-N15: 111.7
C5-C4-N15: 127.2
C4-C5-O6: 115.8
C4-C5-C14: 118.4
O6-C5-C14: 125.7
C5-O6-C7: 116.7
O6-C7-C8: 117.2
O6-C7-C13: 111.8

c1cc2c(c(OC[C@]34CC[C@@H]3NCNC4)c1)CCNC2:

bond: length (Å)
C1:C2: 1.382
C2:C3: 1.398
C3:C4: 1.390
C4:C5: 1.404
C5-O6: 1.368
O6-C7: 1.425
C7-C8: 1.523
C8-C9: 1.560
C9-C10: 1.567
C10-C11: 1.534
C11-N12: 1.442
N12-C13: 1.480
C13-N14: 1.466
N14-C15: 1.475
C5:C16: 1.388
C4-C17: 1.507
C17-C18: 1.519
C18-N19: 1.456
N19-C20: 1.454
C16:C1: 1.395
C20-C3: 1.507
C11-C8: 1.533
C15-C8: 1.523

angle: value (degrees)
C2-C1-C16: 120.5
C1-C2-C3: 120.2
C2-C3-C4: 120.3
C2-C3-C20: 119.5
C4-C3-C20: 120.2
C3-C4-C5: 118.7
C3-C4-C17: 121.5
C5-C4-C17: 119.8
C4-C5-O6: 114.9
C4-C5-C16: 121.3
O6-C5-C16: 123.8
C5-O6-C7: 117.0
O6-C7-C8: 112.4
C7-C8-C9: 105.3

c1cc2c(c(OCC3CC3)c1)OCCC2:

bond: length (Å)
C1:C2: 1.380
C2:C3: 1.400
C3:C4: 1.390
C4:C5: 1.410
C5-O6: 1.356
O6-C7: 1.419
C7-C8: 1.492
C8-C9: 1.502
C9-C10: 1.504
C5:C11: 1.386
C4-O12: 1.362
O12-C13: 1.423
C13-C14: 1.513
C14-C15: 1.521
C11:C1: 1.398
C15-C3: 1.508
C10-C8: 1.498

angle: value (degrees)
C2-C1-C11: 120.2
C1-C2-C3: 120.8
C2-C3-C4: 118.9
C2-C3-C15: 120.8
C4-C3-C15: 120.3
C3-C4-C5: 120.5
C3-C4-O12: 123.8
C5-C4-O12: 115.7
C4-C5-O6: 115.3
C4-C5-C11: 119.6
O6-C5-C11: 125.0
C5-O6-C7: 116.8
O6-C7-C8: 107.9
C7-C8-C9: 118.1

c1cc2c(c(OCc3ccc4ccccc4c3)c1)CCNC2:

bond: length (Å)
C1:C2: 1.383
C2:C3: 1.397
C3:C4: 1.392
C4:C5: 1.404
C5-O6: 1.368
O6-C7: 1.413
C7-C8: 1.508
C8:C9: 1.416
C9:C10: 1.369
C10:C11: 1.417
C11:C12: 1.416
C12:C13: 1.371
C13:C14: 1.413
C14:C15: 1.371
C15:C16: 1.417
C16:C17: 1.417
C5:C18: 1.389
C4-C19: 1.507
C19-C20: 1.525
C20-N21: 1.458
N21-C22: 1.455
C18:C1: 1.394
C22-C3: 1.513
C17:C8: 1.370
C16:C11: 1.418

angle: value (degrees)
C2-C1-C18: 120.5
C1-C2-C3: 120.2
C2-C3-C4: 120.2
C2-C3-C22: 119.9
C4-C3-C22: 120.0
C3-C4-C5: 118.8
C3-C4-C19: 121.6
C5-C4-C19: 119.6
C4-C5-O6: 114.7
C4-C5-C18: 121.2
O6-C5-C18: 124.1
C5-O6-C7: 117.7
O6-C7-C8: 113.8
C7-C8-C9: 118.6

c1cc2c(c(SCC3CC3)c1)OCC2:

bond: length (Å)
C1:C2: 1.395
C2:C3: 1.384
C3:C4: 1.389
C4:C5: 1.390
C5-S6: 1.760
S6-C7: 1.816
C7-C8: 1.500
C8-C9: 1.505
C9-C10: 1.504
C5:C11: 1.400
C4-O12: 1.364
O12-C13: 1.446
C13-C14: 1.533
C11:C1: 1.391
C14-C3: 1.506
C10-C8: 1.501

angle: value (degrees)
C2-C1-C11: 120.5
C1-C2-C3: 118.5
C2-C3-C4: 120.3
C2-C3-C14: 132.0
C4-C3-C14: 107.7
C3-C4-C5: 122.5
C3-C4-O12: 113.1
C5-C4-O12: 124.3
C4-C5-S6: 123.4
C4-C5-C11: 116.5
S6-C5-C11: 120.1
C5-S6-C7: 102.4
S6-C7-C8: 114.0
C7-C8-C9: 118.6

c1cc2c(c3c1CCC3)CSCN2:

bond: length (Å)
C1:C2: 1.385
C2:C3: 1.402
C3:C4: 1.402
C4:C5: 1.398
C5:C6: 1.389
C6-C7: 1.507
C7-C8: 1.538
C8-C9: 1.539
C4-C10: 1.507
C10-S11: 1.806
S11-C12: 1.819
C12-N13: 1.434
C6:C1: 1.390
N13-C3: 1.411
C9-C5: 1.510

angle: value (degrees)
C2-C1-C6: 118.9
C1-C2-C3: 121.5
C2-C3-C4: 119.9
C2-C3-N13: 117.1
C4-C3-N13: 123.0
C3-C4-C5: 117.6
C3-C4-C10: 123.5
C5-C4-C10: 118.8
C4-C5-C6: 122.3
C4-C5-C9: 127.5
C6-C5-C9: 110.2
C5-C6-C7: 110.6
C5-C6-C1: 119.7
C7-C6-C1: 129.6